Conformers of NC[C@H]1CCN[C@H]2CCOCN[C@@H]12 (calculated, isolated molecules, atoms numbered as in the SMILES, hydrogens last, from a machine-learned potential, ±0.1 kcal/mol):

conformer: shape | energy above the lowest (kcal/mol)
1: H14-N1-C2-C3 73°; N1-C2-C3-C4 -51°; C2 on C3 equatorial; C8 on C7 equatorial; N12 on C13 axial; hydrogen bond N12-H···N1 2.11 Å | 0.00
2: H14-N1-C2-C3 -56°; N1-C2-C3-C4 180°; C2 on C3 equatorial; C8 on C7 equatorial; N12 on C13 axial | 0.98
3: H14-N1-C2-C3 -180°; N1-C2-C3-C4 -178°; C2 on C3 equatorial; C8 on C7 equatorial; N12 on C13 axial | 1.08
4: H14-N1-C2-C3 172°; N1-C2-C3-C4 67°; C2 on C3 equatorial; C8 on C7 equatorial; N12 on C13 axial | 1.70
5: H14-N1-C2-C3 -53°; N1-C2-C3-C4 177° | 2.19